# Computed reaction enthalpies from bond strengths (isolated molecules, 298.15 K, bond dissociation enthalpies in kJ/mol, machine-learned potential, ±1.9 kJ/mol)

CC(=O)CC=C(C)O + hydrogen ([H][H]) -> methane (C) + CC(O)=CCC=O; broken C-C in CC(=O)CC=C(C)O 362.9, H-H in hydrogen ([H][H]) 435.4; formed C-H in methane (C) 438.0, C-H in CC(O)=CCC=O 378.5; ΔH 798.3 - 816.5 = -18.2 kJ/mol

CC(O)=CBr + chloromethane (CCl) -> CC(O)=C(C)Br + hydrogen chloride (Cl); broken C-H in CC(O)=CBr 476.2, C-Cl in chloromethane (CCl) 349.7; formed C-C in CC(O)=C(C)Br 434.2, H-Cl in hydrogen chloride (Cl) 431.1; ΔH 825.9 - 865.3 = -39.4 kJ/mol

CC(O)=CC(N)=O + hydrogen fluoride (F) -> CC(O)=CC(=O)F + ammonia (N); broken C-N in CC(O)=CC(N)=O 427.3, F-H in hydrogen fluoride (F) 570.3; formed C-F in CC(O)=CC(=O)F 516.9, N-H in ammonia (N) 448.6; ΔH 997.6 - 965.5 = 32.1 kJ/mol